## Bond dissociation enthalpies (computed, isolated molecules, 298.15 K, some bonds left out, ±0.02 eV)

### CC(=O)CNC(=O)C(N)CO

bond	radicals formed	bond dissociation enthalpy (eV)
N-H	CC(=O)C[N]C(=O)C(N)CO + [H]	4.888
O-H	CC(=O)CNC(=O)C(N)C[O] + [H]	4.677
N-H	CC(=O)CNC(=O)C([NH])CO + [H]	4.418
C-N	CC(=O)C[NH] + NC([C]=O)CO	4.379
C-O	[CH2]C(N)C(=O)NCC(C)=O + [OH]	4.262
C-H	[CH2]C(=O)CNC(=O)C(N)CO + [H]	4.195
C-H	CC(=O)CNC(=O)C(N)[CH]O + [H]	4.125
C-N	[CH2]C(C)=O + [NH]C(=O)C(N)CO	4.117
C-H	CC(=O)CNC(=O)[C](N)CO + [H]	3.787
C-C	[CH3] + NC(CO)C(=O)NC[C]=O	3.766
C-C	CC(=O)CN[C]=O + N[CH]CO	3.714
C-N	CC(=O)CNC(=O)[CH]CO + [NH2]	3.671
C-H	CC(=O)[CH]NC(=O)C(N)CO + [H]	3.642
C-C	C[C]=O + [CH2]NC(=O)C(N)CO	3.379
C-C	CC(=O)CNC(=O)[CH]N + [CH2]O	3.195

### NCC[SiH2]O

bond	radicals formed	bond dissociation enthalpy (eV)
O-Si	NCC[SiH2] + [OH]	5.668
O-H	NCC[SiH2][O] + [H]	5.142
N-H	[NH]CC[SiH2]O + [H]	4.348
C-H	NC[CH][SiH2]O + [H]	4.257
Si-H	NCC[SiH]O + [H]	4.050
C-Si	[CH2]CN + O[SiH2]	4.033
C-H	N[CH]C[SiH2]O + [H]	3.971
C-N	[NH2] + [CH2]C[SiH2]O	3.754
C-C	[CH2]N + [CH2][SiH2]O	3.595

### N#Cc1cccc(NCC(=O)O)c1

bond	radicals formed	bond dissociation enthalpy (eV)
C-C	[C]#N + O=C(O)CNc1c[c]ccc1	5.802
C-H	N#Cc1[c]ccc(NCC(=O)O)c1 + [H]	5.016
C-H	N#Cc1[c]c(NCC(=O)O)ccc1 + [H]	4.958
C-H	N#Cc1cc[c]c(NCC(=O)O)c1 + [H]	4.905
C-H	N#Cc1c[c]cc(NCC(=O)O)c1 + [H]	4.896
C-O	N#Cc1cccc(NC[C]=O)c1 + [OH]	4.775
C-N	N#Cc1c[c]ccc1 + [NH]CC(=O)O	4.416
N-H	N#Cc1cccc([N]CC(=O)O)c1 + [H]	4.022
C-C	[CH2]Nc1cccc(C#N)c1 + O=[C]O	3.633
C-H	N#Cc1cccc(N[CH]C(=O)O)c1 + [H]	3.453
C-N	N#Cc1cccc([NH])c1 + [CH2]C(=O)O	3.081

### N#CC1CCCC(C(F)(F)F)N1

bond	radicals formed	bond dissociation enthalpy (eV)
C-F	N#CC1CCCC([C](F)F)N1 + [F]	5.543
C-C	[C]#N + FC(F)(F)C1CCC[CH]N1	4.868
C-H	N#CC1[CH]CCC(C(F)(F)F)N1 + [H]	4.419
C-H	N#CC1CC[CH]C(C(F)(F)F)N1 + [H]	4.392
C-H	N#CC1C[CH]CC(C(F)(F)F)N1 + [H]	4.338
N-H	N#CC1CCCC(C(F)(F)F)[N]1 + [H]	4.281
C-C	N#CC1CCC[CH]N1 + F[C](F)F	4.060
C-H	N#CC1CCC[C](C(F)(F)F)N1 + [H]	4.014
C-H	N#C[C]1CCCC(C(F)(F)F)N1 + [H]	3.655

### CSc1ccc2cc(SC)oc2c1

bond	radicals formed	bond dissociation enthalpy (eV)
C-H	CSc1ccc2[c]c(SC)oc2c1 + [H]	5.220
C-H	CSc1[c]c2oc(SC)cc2cc1 + [H]	4.975
C-H	CSc1c[c]c2cc(SC)oc2c1 + [H]	4.918
C-H	CSc1[c]cc2cc(SC)oc2c1 + [H]	4.883
C-H	[CH2]Sc1cc2ccc(SC)cc2o1 + [H]	4.128
C-H	[CH2]Sc1ccc2cc(SC)oc2c1 + [H]	4.061
C-S	CSc1ccc2c[c]oc2c1 + C[S]	4.056
C-S	C[S] + CSc1cc2cc[c]cc2o1	3.735
C-S	[CH3] + CSc1cc2ccc([S])cc2o1	2.817
C-S	CSc1ccc2cc([S])oc2c1 + [CH3]	2.547

### CSc1ccncc1CO

bond	radicals formed	bond dissociation enthalpy (eV)
C-H	CSc1[c]cncc1CO + [H]	4.874
C-H	CSc1ccn[c]c1CO + [H]	4.667
C-H	CSc1c[c]ncc1CO + [H]	4.647
O-H	CSc1ccncc1C[O] + [H]	4.576
C-C	CSc1[c]cncc1 + [CH2]O	4.314
C-H	[CH2]Sc1ccncc1CO + [H]	4.129
C-S	C[S] + OCc1[c]ccnc1	3.801
C-H	CSc1ccncc1[CH]O + [H]	3.632
C-O	[CH2]c1cnccc1SC + [OH]	3.518
C-S	[CH3] + OCc1cnccc1[S]	3.059